Heats of reaction (calculated, isolated molecules, 298.15 K, ±0.03 eV):

| reaction | type | heat of reaction (eV) | ΔG (eV) | log10 K |
| --- | --- | --- | --- | --- |
| Cc1cc(Cl)oc1C(C)(C)C + nitric acid (O[N+](=O)[O-]) ⇌ Cc1c(C(C)(C)C)oc(Cl)c1[N+](=O)[O-] + water (O) | nitration of the aromatic ring with nitric acid | -1.113 | -1.038 | 17.5 |